**Conformers, calculated (isolated molecules, atoms numbered as in the SMILES, hydrogens last, from a machine-learned potential, ±0.4 kJ/mol)**

**FCNC(=S)Nc1ccc(Cl)cc1**

| conformer | shape | relative energy (kJ/mol) |
| --- | --- | --- |
| 1 | F1-C2-N3-C4 91°; C2-N3-C4-S5 14°; N3-C4-N6-C7 10°; C4-N6-C7-C8 -130° | 0.0 |
| 2 | F1-C2-N3-C4 -75°; C2-N3-C4-S5 -167°; N3-C4-N6-C7 -177°; C4-N6-C7-C8 -137° | 3.2 |
| 3 | F1-C2-N3-C4 -84°; C2-N3-C4-S5 -10°; N3-C4-N6-C7 177°; C4-N6-C7-C8 -131° | 10.9 |
| 4 | F1-C2-N3-C4 -68°; C2-N3-C4-S5 140°; N3-C4-N6-C7 -33°; C4-N6-C7-C8 -29° | 13.0 |

**Oc1cccc(/C=N/[C@]23CCCCC[C@H]2CCC[C@H]3C(F)(F)F)n1**

| conformer | shape | relative energy (kJ/mol) |
| --- | --- | --- |
| 1 | H25-O1-C2-C3 180°; C5-C6-C7-N8 1°; C7-N8-C9-C10 -8°; C18-C19-C20-F21 52°; N8 on C9 equatorial; C10 on C9 axial; C14 on C15 equatorial; C20 on C19 equatorial | 0.0 |
| 2 | H25-O1-C2-C3 -180°; C5-C6-C7-N8 -5°; C7-N8-C9-C10 -179°; C18-C19-C20-F21 -71°; N8 on C9 equatorial; C10 on C9 axial; C14 on C15 equatorial; C20 on C19 equatorial | 9.8 |
| 3 | H25-O1-C2-C3 -180°; C5-C6-C7-N8 0°; C7-N8-C9-C10 179°; C18-C19-C20-F21 50°; N8 on C9 equatorial; C10 on C9 axial; C14 on C15 equatorial; C20 on C19 equatorial | 16.7 |
| 4 | H25-O1-C2-C3 179°; C5-C6-C7-N8 -175°; C7-N8-C9-C10 -168°; C18-C19-C20-F21 170°; N8 on C9 equatorial; C10 on C9 axial; C14 on C15 equatorial; C20 on C19 equatorial | 23.5 |
| 5 | H25-O1-C2-C3 -180°; C5-C6-C7-N8 173°; C7-N8-C9-C10 -18°; C18-C19-C20-F21 174°; N8 on C9 equatorial; C10 on C9 axial; C14 on C15 equatorial; C20 on C19 equatorial | 24.9 |